## Bond lengths and angles, calculated (isolated molecules, atoms numbered as in the SMILES, hydrogens last)

### C#C[C@@H]1C[C@@H](Cc2ccccc2)CO1

bond,length (Å)
C1#C2,1.206
C2-C3,1.472
C3-C4,1.525
C4-C5,1.530
C5-C6,1.527
C6-C7,1.504
C7:C8,1.393
C8:C9,1.392
C9:C10,1.389
C10:C11,1.392
C11:C12,1.389
C5-C13,1.539
C13-O14,1.431
O14-C3,1.421
C12:C7,1.396

angle,value (degrees)
C1-C2-C3,178.5
C2-C3-C4,111.8
C2-C3-O14,111.5
C4-C3-O14,103.8
C3-C4-C5,101.5
C4-C5-C6,114.2
C4-C5-C13,102.7
C6-C5-C13,113.3
C5-C6-C7,112.2
C6-C7-C8,121.2
C6-C7-C12,120.3
C8-C7-C12,118.5
C7-C8-C9,120.8
C8-C9-C10,120.1

### C=C(C)C(=S)CC(=O)O

bond,length (Å)
C1=C2,1.346
C2-C3,1.499
C2-C4,1.471
C4=S5,1.631
C4-C6,1.514
C6-C7,1.510
C7=O8,1.203
C7-O9,1.345

angle,value (degrees)
C1-C2-C3,121.0
C1-C2-C4,120.6
C3-C2-C4,118.5
C2-C4-S5,122.0
C2-C4-C6,118.1
S5-C4-C6,119.9
C4-C6-C7,113.7
C6-C7-O8,125.2
C6-C7-O9,111.8
O8-C7-O9,123.1